# Computed bond strengths (isolated molecules, 298.15 K, some bonds left out, machine-learned potential, ±2 kJ/mol)

## CC(=O)c1cnc(C(C)C)nc1

bond: radicals formed, bond dissociation enthalpy (kJ/mol)
- C-C: C[CH]c1ncc(C(C)=O)cn1 + [CH3], 322
- C-C: [CH3] + CC(C)c1ncc([C]=O)cn1, 359
- C-H: [CH2]C(=O)c1cnc(C(C)C)nc1 + [H], 404
- C-C: C[C]=O + CC(C)c1nc[c]cn1, 413
- C-C: CC(=O)c1cn[c]nc1 + C[CH]C, 424
- C-H: [CH2]C(C)c1ncc(C(C)=O)cn1 + [H], 428
- C-H: CC(=O)c1[c]nc(C(C)C)nc1 + [H], 439

## CC(=O)c1cnc(C(N)=O)nc1

- C-C: [CH3] + NC(=O)c1ncc([C]=O)cn1, 362
- C-C: CC(=O)c1cn[c]nc1 + N[C]=O, 404
- C-H: [CH2]C(=O)c1cnc(C(N)=O)nc1 + [H], 404
- C-C: C[C]=O + NC(=O)c1nc[c]cn1, 411
- C-N: CC(=O)c1cnc([C]=O)nc1 + [NH2], 426
- C-H: CC(=O)c1[c]nc(C(N)=O)nc1 + [H], 442
- N-H: CC(=O)c1cnc(C([NH])=O)nc1 + [H], 485

## CC(=O)c1cnc(C)nc1

- C-C: [CH3] + Cc1ncc([C]=O)cn1, 359
- C-H: [CH2]c1ncc(C(C)=O)cn1 + [H], 385
- C-H: [CH2]C(=O)c1cnc(C)nc1 + [H], 404
- C-C: C[C]=O + Cc1nc[c]cn1, 413
- C-C: CC(=O)c1cn[c]nc1 + [CH3], 433
- C-H: CC(=O)c1[c]nc(C)nc1 + [H], 452

## CC(=O)c1cnc(C=O)nc1

- C-C: [CH3] + O=[C]c1cnc(C=O)nc1, 362
- C-H: CC(=O)c1cnc([C]=O)nc1 + [H], 380
- C-C: CC(=O)c1cn[c]nc1 + [CH]=O, 381
- C-H: [CH2]C(=O)c1cnc(C=O)nc1 + [H], 404
- C-C: C[C]=O + O=Cc1nc[c]cn1, 409
- C-H: CC(=O)c1[c]nc(C=O)nc1 + [H], 443

## CC(=O)c1cnc(CO)nc1

- C-H: CC(=O)c1cnc([CH]O)nc1 + [H], 327
- C-O: [CH2]c1ncc(C(C)=O)cn1 + [OH], 355
- C-C: [CH3] + O=[C]c1cnc(CO)nc1, 360
- C-H: [CH2]C(=O)c1cnc(CO)nc1 + [H], 404
- C-C: C[C]=O + OCc1nc[c]cn1, 413
- C-C: CC(=O)c1cn[c]nc1 + [CH2]O, 421
- C-H: CC(=O)c1[c]nc(CO)nc1 + [H], 443
- O-H: CC(=O)c1cnc(C[O])nc1 + [H], 458

## CC(=O)c1cnc(Cl)nc1

- C-C: [CH3] + O=[C]c1cnc(Cl)nc1, 361
- C-Cl: CC(=O)c1cn[c]nc1 + [Cl], 392
- C-H: [CH2]C(=O)c1cnc(Cl)nc1 + [H], 404
- C-C: C[C]=O + Clc1nc[c]cn1, 414
- C-H: CC(=O)c1[c]nc(Cl)nc1 + [H], 446

## CC(=O)c1cnc(N(C)C)nc1

- C-C: [CH3] + CN(C)c1ncc([C]=O)cn1, 354
- C-N: C[N]c1ncc(C(C)=O)cn1 + [CH3], 356
- C-H: [CH2]N(C)c1ncc(C(C)=O)cn1 + [H], 382
- C-H: [CH2]C(=O)c1cnc(N(C)C)nc1 + [H], 405
- C-C: C[C]=O + CN(C)c1nc[c]cn1, 427
- C-H: CC(=O)c1[c]nc(N(C)C)nc1 + [H], 437
- C-N: CC(=O)c1cn[c]nc1 + C[N]C, 443

## CC(=O)c1cnc(N)nc1

- C-C: [CH3] + Nc1ncc([C]=O)cn1, 355
- C-H: [CH2]C(=O)c1cnc(N)nc1 + [H], 405
- C-C: C[C]=O + Nc1nc[c]cn1, 424
- C-H: CC(=O)c1[c]nc(N)nc1 + [H], 441
- N-H: CC(=O)c1cnc([NH])nc1 + [H], 443
- C-N: CC(=O)c1cn[c]nc1 + [NH2], 476